# Conformers of NN[C@]1(F)C[C@@H](N)CS1 (computed, gas phase, atoms numbered as in the SMILES, hydrogens last, from a machine-learned potential, ±0.1 kcal/mol)

{"conformer": "1", "shape": "H10-N1-N2-C3 -33°; N1-N2-C3-F4 51°; C5-C6-N7-H16 57°", "delta_e_kcal_per_mol": 0.00}
{"conformer": "2", "shape": "H10-N1-N2-C3 -83°; N1-N2-C3-F4 -60°; C5-C6-N7-H16 50°", "delta_e_kcal_per_mol": 0.13}
{"conformer": "3", "shape": "H10-N1-N2-C3 -81°; N1-N2-C3-F4 54°; C5-C6-N7-H16 -60°", "delta_e_kcal_per_mol": 0.86}
{"conformer": "4", "shape": "H10-N1-N2-C3 32°; N1-N2-C3-F4 -169°; C5-C6-N7-H16 56°", "delta_e_kcal_per_mol": 0.94}
{"conformer": "5", "shape": "H10-N1-N2-C3 81°; N1-N2-C3-F4 179°; C5-C6-N7-H16 50°", "delta_e_kcal_per_mol": 2.02}